**Computed electron affinities of radicals (gas phase, 298.15 K, from a machine-learned potential, ±1.8 kJ/mol)**

radical	anion	electron affinity (kJ/mol)
[CH2]C(=O)OC=CCN(C)C	[CH2-]C(=O)OC=CCN(C)C	212.5
CC(C)C1C[C](C(=O)O)CO1	CC(C)C1C[C-](C(=O)O)CO1	168.7
CC(C)C1CC(C([O])=O)CO1	CC(C)C1CC(C(=O)[O-])CO1	348.5
CC([CH]C#N)=NO	CC([CH-]C#N)=NO	208.1
CC(CC#N)=N[O]	CC(CC#N)=N[O-]	203.5
[O]C(=O)CC(=O)S	O=C([O-])CC(=O)S	381.1
O=C(O)[CH]C(=O)S	O=C(O)[CH-]C(=O)S	336.4
O=C(O)CC(=O)[S]	O=C(O)CC(=O)[S-]	366.8